Relaxed molecules, computed positions (Å). Atoms in the order of the SMILES, hydrogens last

NCC/C(=N\O)C(F)(F)F:

atom x y z
N1 2.62 -0.28 0.67
C2 1.26 -0.63 0.29
C3 0.32 0.58 0.13
C4 -1.05 0.16 -0.32
N5 -1.40 -0.14 -1.50
O6 -0.34 -0.02 -2.39
C7 -2.13 0.06 0.73
F8 -1.74 -0.76 1.71
F9 -2.34 1.26 1.29
F10 -3.28 -0.38 0.26
H11 3.04 0.32 -0.03
H12 2.64 0.22 1.54
H13 1.30 -1.18 -0.65
H14 0.86 -1.30 1.05
H15 0.74 1.25 -0.62
H16 0.25 1.11 1.07
H17 -0.75 -0.25 -3.23

Double bond: C4=N5

O=C(O)N(Oc1ccccc1)[N+](=O)[O-]:

atom x y z
O1 3.23 -0.41 0.08
C2 2.65 -0.68 1.07
O3 3.18 -0.83 2.27
N4 1.18 -0.77 1.03
O5 0.73 -1.00 -0.23
C6 -0.22 -0.07 -0.65
C7 -0.97 -0.47 -1.74
C8 -1.92 0.41 -2.26
C9 -2.10 1.66 -1.69
C10 -1.33 2.04 -0.59
C11 -0.37 1.18 -0.07
N12 0.47 -1.63 1.95
O13 -0.52 -2.16 1.54
O14 0.90 -1.66 3.10
H15 2.48 -1.08 2.90
H16 -0.82 -1.45 -2.16
H17 -2.51 0.10 -3.11
H18 -2.84 2.34 -2.09
H19 -1.46 3.01 -0.15
H20 0.24 1.47 0.77

Double bonds: O1=C2, N12=O13
Aromatic bonds: C6:C7, C6:C11, C7:C8, C8:C9, C9:C10, C10:C11